## Conformers, computed (gas phase, atoms numbered as in the SMILES, hydrogens last, machine-learned potential, ±0.1 kcal/mol)

### CC[Si](C)(C)[C@H]1C[C@@](CO)([C@H](CCn2cnnn2)NC)CS1

{"conformer": "1", "shape": "C1-C2-Si3-C4 63°; C2-Si3-C6-C7 -171°; C7-C8-C9-O10 65°; C8-C9-O10-H39 88°; C7-C8-C11-C12 175°; hydrogen bond O10-H···N18 2.27 Å", "relative_energy_kcal_per_mol": 0.00}
{"conformer": "2", "shape": "C1-C2-Si3-C4 175°; C2-Si3-C6-C7 60°; C7-C8-C9-O10 51°; C8-C9-O10-H39 47°; C7-C8-C11-C12 78°; hydrogen bond O10-H···N19 1.97 Å", "relative_energy_kcal_per_mol": 1.64}
{"conformer": "3", "shape": "C1-C2-Si3-C4 -64°; C2-Si3-C6-C7 64°; C7-C8-C9-O10 45°; C8-C9-O10-H39 115°; C7-C8-C11-C12 -44°; hydrogen bond O10-H···N18 2.00 Å", "relative_energy_kcal_per_mol": 2.22}
{"conformer": "4", "shape": "C1-C2-Si3-C4 -58°; C2-Si3-C6-C7 171°; C7-C8-C9-O10 52°; C8-C9-O10-H39 64°; C7-C8-C11-C12 50°; hydrogen bond O10-H···N19 2.02 Å", "relative_energy_kcal_per_mol": 2.35}
{"conformer": "5", "shape": "C1-C2-Si3-C4 65°; C2-Si3-C6-C7 -169°; C7-C8-C9-O10 57°; C8-C9-O10-H39 55°; C7-C8-C11-C12 56°; hydrogen bond O10-H···N19 1.93 Å", "relative_energy_kcal_per_mol": 2.39}

### CC[Si](C)(C)[C@H]1C[C@@](CO)([C@@H](CCn2cnnn2)NC)CS1

{"conformer": "1", "shape": "C1-C2-Si3-C4 -58°; C2-Si3-C6-C7 172°; C7-C8-C9-O10 59°; C8-C9-O10-H39 179°; C7-C8-C11-C12 179°; hydrogen bond N19-H···O10 2.12 Å", "relative_energy_kcal_per_mol": 0.00}
{"conformer": "2", "shape": "C1-C2-Si3-C4 -47°; C2-Si3-C6-C7 180°; C7-C8-C9-O10 -169°; C8-C9-O10-H39 -61°; C7-C8-C11-C12 67°; hydrogen bond O10-H···N19 1.94 Å; hydrogen bond N19-H···N18 2.26 Å", "relative_energy_kcal_per_mol": 0.08}
{"conformer": "3", "shape": "C1-C2-Si3-C4 62°; C2-Si3-C6-C7 67°; C7-C8-C9-O10 60°; C8-C9-O10-H39 -180°; C7-C8-C11-C12 176°; hydrogen bond N19-H···O10 2.10 Å", "relative_energy_kcal_per_mol": 0.10}
{"conformer": "4", "shape": "C1-C2-Si3-C4 44°; C2-Si3-C6-C7 68°; C7-C8-C9-O10 63°; C8-C9-O10-H39 -170°; C7-C8-C11-C12 54°", "relative_energy_kcal_per_mol": 0.70}
{"conformer": "5", "shape": "C1-C2-Si3-C4 64°; C2-Si3-C6-C7 -41°; C7-C8-C9-O10 -169°; C8-C9-O10-H39 -58°; C7-C8-C11-C12 65°; hydrogen bond O10-H···N19 1.94 Å", "relative_energy_kcal_per_mol": 1.17}

### NCCOCOCCO

{"conformer": "1", "shape": "H10-N1-C2-C3 33°; N1-C2-C3-O4 -85°; C2-C3-O4-C5 82°; C3-O4-C5-O6 -73°; O4-C5-O6-C7 -70°; hydrogen bond N1-H···O6 2.03 Å; hydrogen bond O9-H···N1 1.97 Å", "relative_energy_kcal_per_mol": 0.00}
{"conformer": "2", "shape": "H10-N1-C2-C3 65°; N1-C2-C3-O4 -62°; C2-C3-O4-C5 173°; C3-O4-C5-O6 -64°; O4-C5-O6-C7 -62°", "relative_energy_kcal_per_mol": 0.39}
{"conformer": "3", "shape": "H10-N1-C2-C3 176°; N1-C2-C3-O4 -62°; C2-C3-O4-C5 -87°; C3-O4-C5-O6 -69°; O4-C5-O6-C7 -81°; hydrogen bond O9-H···O4 1.87 Å", "relative_energy_kcal_per_mol": 1.15}
{"conformer": "4", "shape": "H10-N1-C2-C3 53°; N1-C2-C3-O4 -78°; C2-C3-O4-C5 86°; C3-O4-C5-O6 -84°; O4-C5-O6-C7 -79°; hydrogen bond N1-H···O6 2.10 Å; hydrogen bond O9-H···O4 1.87 Å", "relative_energy_kcal_per_mol": 1.29}
{"conformer": "5", "shape": "H10-N1-C2-C3 -173°; N1-C2-C3-O4 -66°; C2-C3-O4-C5 166°; C3-O4-C5-O6 -169°; O4-C5-O6-C7 85°; hydrogen bond O9-H···O4 2.09 Å", "relative_energy_kcal_per_mol": 1.93}

### C#CCC[C@](O)(OC)[C@H]1CO1

{"conformer": "1", "shape": "C2-C3-C4-C5 179°; C3-C4-C5-O6 176°; C4-C5-O6-H17 167°; C4-C5-O7-C8 63°; C4-C5-C9-C10 121°; hydrogen bond O6-H···O11 2.29 Å", "relative_energy_kcal_per_mol": 0.00}
{"conformer": "2", "shape": "C2-C3-C4-C5 72°; C3-C4-C5-O6 171°; C4-C5-O6-H17 166°; C4-C5-O7-C8 63°; C4-C5-C9-C10 123°; hydrogen bond O6-H···O11 2.24 Å", "relative_energy_kcal_per_mol": 0.16}
{"conformer": "3", "shape": "C2-C3-C4-C5 -178°; C3-C4-C5-O6 58°; C4-C5-O6-H17 82°; C4-C5-O7-C8 177°; C4-C5-C9-C10 -152°; hydrogen bond O6-H···O11 2.15 Å", "relative_energy_kcal_per_mol": 0.42}
{"conformer": "4", "shape": "C2-C3-C4-C5 77°; C3-C4-C5-O6 -44°; C4-C5-O6-H17 -25°; C4-C5-O7-C8 -180°; C4-C5-C9-C10 -138°", "relative_energy_kcal_per_mol": 0.95}
{"conformer": "5", "shape": "C2-C3-C4-C5 -80°; C3-C4-C5-O6 -179°; C4-C5-O6-H17 167°; C4-C5-O7-C8 66°; C4-C5-C9-C10 122°; hydrogen bond O6-H···O11 2.30 Å", "relative_energy_kcal_per_mol": 1.44}

### C#CCC[C@](O)(OC)[C@@H]1CO1

{"conformer": "1", "shape": "C2-C3-C4-C5 -178°; C3-C4-C5-O6 60°; C4-C5-O6-H17 152°; C4-C5-O7-C8 176°; C4-C5-C9-C10 -78°; hydrogen bond O6-H···O11 2.06 Å", "relative_energy_kcal_per_mol": 0.00}
{"conformer": "2", "shape": "C2-C3-C4-C5 -177°; C3-C4-C5-O6 176°; C4-C5-O6-H17 162°; C4-C5-O7-C8 61°; C4-C5-C9-C10 -79°; hydrogen bond O6-H···O11 2.10 Å", "relative_energy_kcal_per_mol": 0.38}
{"conformer": "3", "shape": "C2-C3-C4-C5 76°; C3-C4-C5-O6 173°; C4-C5-O6-H17 160°; C4-C5-O7-C8 62°; C4-C5-C9-C10 -78°; hydrogen bond O6-H···O11 2.05 Å", "relative_energy_kcal_per_mol": 0.40}
{"conformer": "4", "shape": "C2-C3-C4-C5 -82°; C3-C4-C5-O6 -59°; C4-C5-O6-H17 157°; C4-C5-O7-C8 175°; C4-C5-C9-C10 -84°; hydrogen bond O6-H···O11 2.07 Å", "relative_energy_kcal_per_mol": 0.50}
{"conformer": "5", "shape": "C2-C3-C4-C5 179°; C3-C4-C5-O6 177°; C4-C5-O6-H17 152°; C4-C5-O7-C8 175°; C4-C5-C9-C10 -76°; hydrogen bond O6-H···O11 2.05 Å", "relative_energy_kcal_per_mol": 0.90}

### C=C[C@H]1C[C@H](C(=O)OC)C(=O)O1

{"conformer": "1", "shape": "C1-C2-C3-C4 -114°; C4-C5-C6-O7 -29°; C5-C6-O8-C9 175°", "relative_energy_kcal_per_mol": 0.00}
{"conformer": "2", "shape": "C1-C2-C3-C4 117°; C4-C5-C6-O7 -23°; C5-C6-O8-C9 176°", "relative_energy_kcal_per_mol": 0.11}
{"conformer": "3", "shape": "C1-C2-C3-C4 -114°; C4-C5-C6-O7 -24°; C5-C6-O8-C9 176°", "relative_energy_kcal_per_mol": 0.39}
{"conformer": "4", "shape": "C1-C2-C3-C4 -114°; C4-C5-C6-O7 126°; C5-C6-O8-C9 -177°", "relative_energy_kcal_per_mol": 0.91}
{"conformer": "5", "shape": "C1-C2-C3-C4 122°; C4-C5-C6-O7 -29°; C5-C6-O8-C9 175°", "relative_energy_kcal_per_mol": 1.04}